## Conformers, calculated (isolated molecules, atoms numbered as in the SMILES, hydrogens last, ±0.004 eV)

### FC(F)(F)c1ccc(/C=C/[C@H]2C[C@@H]2Cl)cc1

| conformer | shape | ΔE (eV) |
| --- | --- | --- |
| 1 | F1-C2-C5-C6 -34°; C7-C8-C9-C10 -170°; C9-C10-C11-C12 16° | 0.000 |
| 2 | F1-C2-C5-C6 -27°; C7-C8-C9-C10 -8°; C9-C10-C11-C12 -96° | 0.027 |

### FC(F)(F)c1ccc(/C=C\[C@H]2C[C@H]2Cl)cc1

| conformer | shape | ΔE (eV) |
| --- | --- | --- |
| 1 | F1-C2-C5-C6 -134°; C7-C8-C9-C10 -144°; C9-C10-C11-C12 168° | 0.000 |
| 2 | F1-C2-C5-C6 -130°; C7-C8-C9-C10 39°; C9-C10-C11-C12 166° | 0.000 |
| 3 | F1-C2-C5-C6 159°; C7-C8-C9-C10 35°; C9-C10-C11-C12 51° | 0.041 |
| 4 | F1-C2-C5-C6 2°; C7-C8-C9-C10 33°; C9-C10-C11-C12 52° | 0.042 |

### CSCOCOCCCl

| conformer | shape | ΔE (eV) |
| --- | --- | --- |
| 1 | C1-S2-C3-O4 67°; S2-C3-O4-C5 74°; C3-O4-C5-O6 68°; O4-C5-O6-C7 67°; C5-O6-C7-C8 178° | 0.000 |
| 2 | C1-S2-C3-O4 -70°; S2-C3-O4-C5 -99°; C3-O4-C5-O6 63°; O4-C5-O6-C7 68°; C5-O6-C7-C8 178° | 0.061 |
| 3 | C1-S2-C3-O4 -66°; S2-C3-O4-C5 -171°; C3-O4-C5-O6 67°; O4-C5-O6-C7 68°; C5-O6-C7-C8 -87° | 0.077 |
| 4 | C1-S2-C3-O4 71°; S2-C3-O4-C5 172°; C3-O4-C5-O6 69°; O4-C5-O6-C7 75°; C5-O6-C7-C8 -81° | 0.087 |
| 5 | C1-S2-C3-O4 -67°; S2-C3-O4-C5 -180°; C3-O4-C5-O6 67°; O4-C5-O6-C7 66°; C5-O6-C7-C8 179° | 0.088 |

### N#Cc1ccc(-c2cccnc2C(N)=O)cc1

| conformer | shape | ΔE (eV) |
| --- | --- | --- |
| 1 | C5-C6-C7-C8 -57°; N11-C12-C13-N14 -15°; C12-C13-N14-H23 172° | 0.000 |
| 2 | C5-C6-C7-C8 93°; N11-C12-C13-N14 -2°; C12-C13-N14-H23 179° | 0.013 |

### CC(C)O/N=C/[C@H]1C[C@H](CC[C@H]2CS2)CC[C@@]1(N)C(C)(C)C

| conformer | shape | ΔE (eV) |
| --- | --- | --- |
| 1 | C1-C2-O4-N5 -71°; C2-O4-N5-C6 175°; N5-C6-C7-C8 111°; C8-C9-C10-C11 66°; C9-C10-C11-C12 177°; C6 on C7 axial; C10 on C9 equatorial; N18 on C17 axial; C19 on C17 equatorial | 0.000 |
| 2 | C1-C2-O4-N5 -71°; C2-O4-N5-C6 174°; N5-C6-C7-C8 111°; C8-C9-C10-C11 -62°; C9-C10-C11-C12 -178°; C6 on C7 axial; C10 on C9 equatorial; N18 on C17 axial; C19 on C17 equatorial | 0.037 |
| 3 | C1-C2-O4-N5 63°; C2-O4-N5-C6 -178°; N5-C6-C7-C8 113°; C8-C9-C10-C11 62°; C9-C10-C11-C12 173°; C6 on C7 axial; C10 on C9 equatorial; N18 on C17 axial; C19 on C17 equatorial | 0.048 |
| 4 | C1-C2-O4-N5 -70°; C2-O4-N5-C6 175°; N5-C6-C7-C8 -30°; C8-C9-C10-C11 175°; C9-C10-C11-C12 -174°; C6 on C7 axial; C10 on C9 equatorial; N18 on C17 axial; C19 on C17 equatorial | 0.089 |
| 5 | C1-C2-O4-N5 63°; C2-O4-N5-C6 -179°; N5-C6-C7-C8 -20°; C8-C9-C10-C11 66°; C9-C10-C11-C12 174°; C6 on C7 axial; C10 on C9 equatorial; N18 on C17 axial; C19 on C17 equatorial | 0.109 |

### CC(C)O/N=C/[C@H]1C[C@H](CC[C@@H]2CS2)CC[C@]1(N)C(C)(C)C

| conformer | shape | ΔE (eV) |
| --- | --- | --- |
| 1 | C1-C2-O4-N5 -167°; C2-O4-N5-C6 -175°; N5-C6-C7-C8 112°; C8-C9-C10-C11 59°; C9-C10-C11-C12 173°; C6 on C7 equatorial; C10 on C9 axial; N18 on C17 axial; C19 on C17 equatorial | 0.000 |
| 2 | C1-C2-O4-N5 -167°; C2-O4-N5-C6 -173°; N5-C6-C7-C8 116°; C8-C9-C10-C11 70°; C9-C10-C11-C12 179° | 0.126 |
| 3 | C1-C2-O4-N5 -168°; C2-O4-N5-C6 -174°; N5-C6-C7-C8 113°; C8-C9-C10-C11 168°; C9-C10-C11-C12 179° | 0.155 |
| 4 | C1-C2-O4-N5 -70°; C2-O4-N5-C6 177°; N5-C6-C7-C8 113°; C8-C9-C10-C11 176°; C9-C10-C11-C12 174° | 0.193 |
| 5 | C1-C2-O4-N5 -169°; C2-O4-N5-C6 -175°; N5-C6-C7-C8 108°; C8-C9-C10-C11 72°; C9-C10-C11-C12 -179° | 0.215 |